One bond to hydrogen stretched or pressed, calculated positions (Å) and forces (eV/Å, ±0.009). Atoms in the order of the SMILES, hydrogens last

molecule,bond,relaxed length (Å),length (Å),"force on H, away from its neighbour (eV/Å)",energy above the relaxed shape (eV)
C[C@@H](CC1CC1)OC(=O)CC(F)F,C1–H15,1.090,1.002,3.759,0.152
C=CCc1ccc(C=C)o1,C6–H17,1.076,0.947,6.875,0.391

# C[C@@H](CC1CC1)OC(=O)CC(F)F

Positions:
C1 -1.954 -0.567 1.671
C2 -1.052 -0.388 0.471
C3 -1.711 0.368 -0.665
C4 -0.836 0.489 -1.882
C5 -0.767 -0.665 -2.841
C6 -1.475 0.605 -3.234
O7 0.104 0.406 0.855
C8 1.105 -0.249 1.444
O9 1.123 -1.434 1.665
C10 2.215 0.693 1.837
C11 3.555 0.014 1.750
F12 4.508 0.833 2.266
F13 3.873 -0.197 0.446
H14 -1.428 -1.076 2.476
H15 -2.276 0.323 1.999
H16 -2.819 -1.167 1.395
H17 -0.682 -1.352 0.123
H18 -2.009 1.356 -0.303
H19 -2.627 -0.166 -0.932
H20 0.080 1.045 -1.736
H21 0.178 -0.885 -3.313
H22 -1.377 -1.528 -2.621
H23 -2.553 0.583 -3.275
H24 -1.005 1.239 -3.970
H25 2.216 1.581 1.210
H26 2.046 1.000 2.870
H27 3.596 -0.941 2.266

Forces:
C1 1.128 -3.156 -1.110
C2 0.038 -0.099 -0.059
C3 -0.014 0.002 0.012
C4 -0.011 0.006 0.002
C5 0.018 0.029 -0.005
C6 0.031 -0.013 0.010
O7 -0.024 0.005 0.006
C8 0.024 -0.030 0.019
O9 -0.007 0.030 -0.013
C10 -0.004 0.014 0.004
C11 -0.026 0.015 0.007
F12 0.010 -0.006 -0.005
F13 0.009 -0.001 -0.009
H14 0.014 -0.064 -0.044
H15 -1.203 3.345 1.222
H16 0.029 -0.058 -0.021
H17 0.010 0.022 -0.011
H18 -0.003 -0.004 -0.012
H19 0.019 0.011 0.006
H20 -0.006 -0.007 -0.002
H21 -0.005 -0.002 0.008
H22 -0.009 -0.016 0.000
H23 -0.024 0.002 -0.004
H24 0.001 0.000 0.001
H25 0.003 -0.005 0.002
H26 0.002 -0.008 -0.009
H27 0.003 -0.010 0.007

# C=CCc1ccc(C=C)o1

Positions:
C1 -0.967 -0.874 2.398
C2 -1.552 -1.662 1.501
C3 -1.097 -1.851 0.078
C4 0.043 -0.991 -0.324
C5 1.369 -1.223 -0.503
C6 1.954 0.032 -0.858
C7 0.939 0.941 -0.871
C8 0.913 2.353 -1.170
C9 -0.188 3.114 -1.165
O10 -0.234 0.326 -0.545
H11 -1.352 -0.797 3.404
H12 -0.094 -0.285 2.151
H13 -2.429 -2.233 1.785
H14 -0.806 -2.893 -0.072
H15 -1.939 -1.669 -0.594
H16 1.863 -2.172 -0.394
H17 2.862 0.215 -1.053
H18 1.875 2.784 -1.413
H19 -0.133 4.165 -1.401
H20 -1.154 2.695 -0.926

Forces:
C1 0.022 0.030 0.033
C2 -0.035 -0.023 -0.005
C3 0.014 -0.025 -0.015
C4 -0.032 -0.018 -0.002
C5 -0.052 0.057 -0.002
C6 -6.446 -1.252 1.382
C7 -0.034 -0.119 0.024
C8 -0.032 0.007 -0.006
C9 0.028 0.004 0.000
O10 -0.025 0.009 0.003
H11 -0.005 -0.005 -0.003
H12 -0.001 0.000 -0.005
H13 0.012 0.003 -0.004
H14 -0.007 0.017 0.004
H15 -0.005 0.005 -0.002
H16 0.000 0.002 0.006
H17 6.600 1.303 -1.416
H18 0.006 0.010 0.000
H19 0.002 -0.003 0.002
H20 -0.009 -0.003 0.006